## Enthalpies of isomers, computed (gas phase, 298.15 K)

### C7H13NO (±0.8 kJ/mol)

isomer	relative enthalpy (kJ/mol)
C=CC[C@@H]1C[N@@]1CCO	0.0
C=CC[C@@H]1C[N@]1CCO	12.2

### C11H14N6O3 (±1.3 kJ/mol)

isomer	relative enthalpy (kJ/mol)
C[C@@H](/C=N\O)Oc1cc(OCc2nncn2C)ncn1	0.0
C[C@@H](/C=N/O)Oc1cc(OCc2nncn2C)ncn1	0.0

### C10H13ClNP (±2 kJ/mol)

isomer	relative enthalpy (kJ/mol)
CP(C)CC(=N)c1ccc(Cl)cc1	0.0
Cc1ncc(/C=C/P(C)C)cc1Cl	21.7

### C8H12O2 (±0.8 kJ/mol)

isomer	relative enthalpy (kJ/mol)
C=CC/C=C/CC(=O)OC	0.0
C=CC/C=C\CC(=O)OC	3.9

### C13H18ClNO3S (±3 kJ/mol)

isomer	relative enthalpy (kJ/mol)
C[C@@H](CCl)c1ccoc1NC(=O)O[C@H]1CCCSC1	0.0
CO[C@@]12C[C@@H]1CC[C@@H](Cl)[C@@H]2COc1nc(SC)co1	210.3

### C9H9N5O7 (±1.3 kJ/mol)

isomer	relative enthalpy (kJ/mol)
CC(C)O/N=C/c1nnc(C(=O)OC(=O)O)nc1[N+](=O)[O-]	0.0
CC(C)O/N=C\c1nnc(C(=O)OC(=O)O)nc1[N+](=O)[O-]	6.3

### C14H17N (±1 kJ/mol)

isomer	relative enthalpy (kJ/mol)
C(=C\[C@@H]1CCN1)/c1ccc2c(c1)CCC2	0.0
C(=C/[C@@H]1CCN1)/c1ccc2c(c1)CCC2	11.1

### C8H12O (±0.8 kJ/mol)

isomer	relative enthalpy (kJ/mol)
C#C[C@@H]1CCC[C@@H](C)O1	0.0
C#C[C@@H]1CCC[C@H](C)O1	1.5